# Calculated conformers (isolated molecules, atoms numbered as in the SMILES, hydrogens last, ±0.4 kJ/mol)

## CS(=O)(=O)[C@@H]1CCC[C@]1(S)NS(=O)(=O)c1nc(O)c2ncsc2n1

{"conformer": "1", "shape": "C1-S2-C5-C6 -172°; C8-C9-S10-H35 168°; C8-C9-N11-S12 161°; C9-N11-S12-O13 35°; N11-S12-C15-N16 -42°", "energy_above_the_lowest_kj_per_mol": 0.0}
{"conformer": "2", "shape": "C1-S2-C5-C6 -69°; C8-C9-S10-H35 -70°; C8-C9-N11-S12 40°; C9-N11-S12-O13 29°; N11-S12-C15-N16 -7°; hydrogen bond N11-H···O4 1.98 Å; hydrogen bond O18-H···O3 1.90 Å", "energy_above_the_lowest_kj_per_mol": 0.6}
{"conformer": "3", "shape": "C1-S2-C5-C6 -171°; C8-C9-S10-H35 169°; C8-C9-N11-S12 161°; C9-N11-S12-O13 168°; N11-S12-C15-N16 -48°", "energy_above_the_lowest_kj_per_mol": 2.2}
{"conformer": "4", "shape": "C1-S2-C5-C6 -171°; C8-C9-S10-H35 168°; C8-C9-N11-S12 161°; C9-N11-S12-O13 167°; N11-S12-C15-N16 139°", "energy_above_the_lowest_kj_per_mol": 3.2}
{"conformer": "5", "shape": "C1-S2-C5-C6 -68°; C8-C9-S10-H35 -70°; C8-C9-N11-S12 42°; C9-N11-S12-O13 168°; N11-S12-C15-N16 145°; hydrogen bond N11-H···O3 1.95 Å", "energy_above_the_lowest_kj_per_mol": 16.0}

## C=C(C)[C@@H](c1ccccc1)[Si](C)(C)C

{"conformer": "1", "shape": "C1-C2-C4-C5 -107°; C2-C4-C5-C6 46°; C2-C4-Si11-C12 51°", "energy_above_the_lowest_kj_per_mol": 0.0}
{"conformer": "2", "shape": "C1-C2-C4-C5 137°; C2-C4-C5-C6 -107°; C2-C4-Si11-C12 70°", "energy_above_the_lowest_kj_per_mol": 2.2}
{"conformer": "3", "shape": "C1-C2-C4-C5 -7°; C2-C4-C5-C6 68°; C2-C4-Si11-C12 -162°", "energy_above_the_lowest_kj_per_mol": 4.1}
{"conformer": "4", "shape": "C1-C2-C4-C5 -37°; C2-C4-C5-C6 71°; C2-C4-Si11-C12 178°", "energy_above_the_lowest_kj_per_mol": 5.2}

## N#Cc1ccc(C[C@@H](CO)c2ccco2)cc1

{"conformer": "1", "shape": "C5-C6-C7-C8 86°; C6-C7-C8-C9 61°; C7-C8-C9-O10 52°; C8-C9-O10-H25 57°; C7-C8-C11-C12 112°", "energy_above_the_lowest_kj_per_mol": 0.0}
{"conformer": "2", "shape": "C5-C6-C7-C8 88°; C6-C7-C8-C9 175°; C7-C8-C9-O10 -60°; C8-C9-O10-H25 -179°; C7-C8-C11-C12 118°", "energy_above_the_lowest_kj_per_mol": 1.2}
{"conformer": "3", "shape": "C5-C6-C7-C8 85°; C6-C7-C8-C9 173°; C7-C8-C9-O10 -60°; C8-C9-O10-H25 -74°; C7-C8-C11-C12 116°", "energy_above_the_lowest_kj_per_mol": 2.9}
{"conformer": "4", "shape": "C5-C6-C7-C8 97°; C6-C7-C8-C9 -64°; C7-C8-C9-O10 -169°; C8-C9-O10-H25 -56°; C7-C8-C11-C12 -107°", "energy_above_the_lowest_kj_per_mol": 3.2}